Conformers, calculated (isolated molecules, atoms numbered as in the SMILES, hydrogens last, ±0.1 kcal/mol):

[SiH3]COCOCc1ccco1:

conformer: shape | relative energy (kcal/mol)
1: Si1-C2-O3-C4 175°; C2-O3-C4-O5 -66°; O3-C4-O5-C6 -63°; C4-O5-C6-C7 -65°; O5-C6-C7-C8 107° | 0.00
2: Si1-C2-O3-C4 -180°; C2-O3-C4-O5 65°; O3-C4-O5-C6 65°; C4-O5-C6-C7 174°; O5-C6-C7-C8 -9° | 1.32
3: Si1-C2-O3-C4 176°; C2-O3-C4-O5 -66°; O3-C4-O5-C6 -66°; C4-O5-C6-C7 179°; O5-C6-C7-C8 2° | 1.33
4: Si1-C2-O3-C4 -92°; C2-O3-C4-O5 -68°; O3-C4-O5-C6 -65°; C4-O5-C6-C7 -68°; O5-C6-C7-C8 109° | 1.41

[SiH3]COCOCc1ccncc1:

1: Si1-C2-O3-C4 170°; C2-O3-C4-O5 -71°; O3-C4-O5-C6 -65°; C4-O5-C6-C7 91°; O5-C6-C7-C8 46° | 0.00
2: Si1-C2-O3-C4 -174°; C2-O3-C4-O5 -67°; O3-C4-O5-C6 -63°; C4-O5-C6-C7 96°; O5-C6-C7-C8 -116° | 0.28
3: Si1-C2-O3-C4 178°; C2-O3-C4-O5 -67°; O3-C4-O5-C6 -64°; C4-O5-C6-C7 -174°; O5-C6-C7-C8 16° | 0.38
4: Si1-C2-O3-C4 -56°; C2-O3-C4-O5 71°; O3-C4-O5-C6 69°; C4-O5-C6-C7 -179°; O5-C6-C7-C8 173° | 0.41
5: Si1-C2-O3-C4 -89°; C2-O3-C4-O5 -68°; O3-C4-O5-C6 -63°; C4-O5-C6-C7 -170°; O5-C6-C7-C8 -163° | 1.84

c1cc(COCOC[C@@H]2CO2)ccn1:

1: C2-C3-C4-O5 56°; C3-C4-O5-C6 91°; C4-O5-C6-O7 -67°; O5-C6-O7-C8 -69°; C6-O7-C8-C9 -174° | 0.00
2: C2-C3-C4-O5 79°; C3-C4-O5-C6 170°; C4-O5-C6-O7 -67°; O5-C6-O7-C8 -64°; C6-O7-C8-C9 142° | 0.14
3: C2-C3-C4-O5 41°; C3-C4-O5-C6 71°; C4-O5-C6-O7 66°; O5-C6-O7-C8 73°; C6-O7-C8-C9 95° | 0.46
4: C2-C3-C4-O5 19°; C3-C4-O5-C6 171°; C4-O5-C6-O7 -66°; O5-C6-O7-C8 -64°; C6-O7-C8-C9 99° | 0.58
5: C2-C3-C4-O5 132°; C3-C4-O5-C6 -67°; C4-O5-C6-O7 -62°; O5-C6-O7-C8 -69°; C6-O7-C8-C9 83° | 0.88

c1ccc(CCOCOCC2CC2)cc1:

1: C3-C4-C5-C6 -104°; C4-C5-C6-O7 63°; C5-C6-O7-C8 -155°; C6-O7-C8-O9 67°; O7-C8-O9-C10 66° | 0.00
2: C3-C4-C5-C6 -90°; C4-C5-C6-O7 67°; C5-C6-O7-C8 -171°; C6-O7-C8-O9 -64°; O7-C8-O9-C10 -59° | 1.09
3: C3-C4-C5-C6 96°; C4-C5-C6-O7 -176°; C5-C6-O7-C8 -89°; C6-O7-C8-O9 72°; O7-C8-O9-C10 67° | 1.22
4: C3-C4-C5-C6 160°; C4-C5-C6-O7 -55°; C5-C6-O7-C8 -70°; C6-O7-C8-O9 80°; O7-C8-O9-C10 69° | 1.79
5: C3-C4-C5-C6 10°; C4-C5-C6-O7 177°; C5-C6-O7-C8 179°; C6-O7-C8-O9 65°; O7-C8-O9-C10 67° | 2.34

c1ccc(CCOCOC[C@@H]2CO2)cc1:

1: C3-C4-C5-C6 97°; C4-C5-C6-O7 -63°; C5-C6-O7-C8 106°; C6-O7-C8-O9 69°; O7-C8-O9-C10 64° | 0.00
2: C3-C4-C5-C6 87°; C4-C5-C6-O7 176°; C5-C6-O7-C8 92°; C6-O7-C8-O9 -70°; O7-C8-O9-C10 -67° | 0.01
3: C3-C4-C5-C6 93°; C4-C5-C6-O7 -174°; C5-C6-O7-C8 -95°; C6-O7-C8-O9 66°; O7-C8-O9-C10 71° | 0.02
4: C3-C4-C5-C6 -91°; C4-C5-C6-O7 -67°; C5-C6-O7-C8 171°; C6-O7-C8-O9 66°; O7-C8-O9-C10 65° | 0.07
5: C3-C4-C5-C6 -98°; C4-C5-C6-O7 175°; C5-C6-O7-C8 71°; C6-O7-C8-O9 59°; O7-C8-O9-C10 64° | 0.43

c1ccc(OCOCOCC2CC2)cc1:

1: C3-C4-O5-C6 -8°; C4-O5-C6-O7 71°; O5-C6-O7-C8 83°; C6-O7-C8-O9 -65°; O7-C8-O9-C10 -67° | 0.00
2: C3-C4-O5-C6 174°; C4-O5-C6-O7 70°; O5-C6-O7-C8 79°; C6-O7-C8-O9 -68°; O7-C8-O9-C10 -66° | 0.12
3: C3-C4-O5-C6 -10°; C4-O5-C6-O7 74°; O5-C6-O7-C8 79°; C6-O7-C8-O9 -84°; O7-C8-O9-C10 -79° | 0.27
4: C3-C4-O5-C6 6°; C4-O5-C6-O7 175°; O5-C6-O7-C8 -73°; C6-O7-C8-O9 -68°; O7-C8-O9-C10 -63° | 1.72
5: C3-C4-O5-C6 -1°; C4-O5-C6-O7 -180°; O5-C6-O7-C8 74°; C6-O7-C8-O9 67°; O7-C8-O9-C10 68° | 2.01